## Tautomers, calculated (isolated molecules, 298.15 K, ±0.5 kcal/mol)

tautomer A: tautomer B, ΔH (A to B) (kcal/mol), ΔG (A to B) (kcal/mol)
CC(=O)CC(N)(O)CN(C)C: C=C(O)CC(N)(O)CN(C)C, 9.8, 11.0
CC(=O)CC(N)(O)CN(C)C: CC(O)=CC(N)(O)CN(C)C, 7.1, 7.9
CC(=O)CCC(N)(O)[N+](=O)[O-]: C=C(O)CCC(N)(O)[N+](=O)[O-], 13.0, 13.8
CC(=O)CCC(N)(O)[N+](=O)[O-]: CC(O)=CCC(N)(O)[N+](=O)[O-], 11.6, 12.1
CC(=O)CCC(N)(O)c1ccc(F)cc1: C=C(O)CCC(N)(O)c1ccc(F)cc1, 14.7, 14.8
CC(=O)CCC(N)(O)c1ccc(F)cc1: CC(O)=CCC(N)(O)c1ccc(F)cc1, 10.3, 10.8